Proton affinities (calculated, isolated molecules, 298.15 K, from a machine-learned potential, ±0.02 eV)

**CCSC[N+](=O)[O-]**

ion formed,atom,proton affinity (eV)
CC[SH+]C[N+](=O)[O-],S,8.090

**CCSCc1ccccc1**

ion formed,atom,proton affinity (eV)
CC[SH+]Cc1ccccc1,S,8.956

**CN(C)CSCBr**

ion formed,atom,proton affinity (eV)
C[NH+](C)CSCBr,N,9.835

**CN(C)CSCC#N**

ion formed,atom,proton affinity (eV)
C[NH+](C)CSCC#N,N,9.784
CN(C)CSCC#[NH+],N,8.367

**CN(C)CSCC(F)(F)F**

ion formed,atom,proton affinity (eV)
C[NH+](C)CSCC(F)(F)F,N,9.749

**CN(C)CSCC1CC1**

ion formed,atom,proton affinity (eV)
C[NH+](C)CSCC1CC1,N,10.045